## Computed bonds broken and formed (gas phase, 298.15 K, bond dissociation enthalpies in kcal/mol, from a machine-learned potential, ±0.5 kcal/mol)

NCCCc1ccco1 + hydrogen bromide (Br) → NCC(Br)Cc1ccco1 + hydrogen ([H][H])
Broken: C-H in NCCCc1ccco1 99.8, Br-H in hydrogen bromide (Br) 87.2
Formed: C-Br in NCC(Br)Cc1ccco1 73.2, H-H in hydrogen ([H][H]) 104.1
ΔH = 187.0 - 177.3 = 9.7 kcal/mol

C#CC(C)CO + bromine (BrBr) → bromoacetylene (C#CBr) + CC(Br)CO
Broken: C-C in C#CC(C)CO 125.0, Br-Br in bromine (BrBr) 46.0
Formed: C-Br in bromoacetylene (C#CBr) 95.3, C-Br in CC(Br)CO 72.9
ΔH = 171.0 - 168.2 = 2.8 kcal/mol

C#CCC(C)CO + hydrogen sulfide (S) → C#CCC(S)CO + methane (C)
Broken: C-C in C#CCC(C)CO 90.5, S-H in hydrogen sulfide (S) 90.9
Formed: C-S in C#CCC(S)CO 77.0, C-H in methane (C) 104.7
ΔH = 181.4 - 181.7 = -0.3 kcal/mol